# Computed isomers (gas phase, 298.15 K)

## C13H17NO (±1 kJ/mol)

isomer	ΔH relative to the lowest isomer listed (kJ/mol)
CC(C)(C)CC(=O)/N=C/c1ccccc1	0
CC(C)(C)CC(=O)/N=C\c1ccccc1	11

## C13H21F4NO2 (±1.3 kJ/mol)

isomer	ΔH relative to the lowest isomer listed (kJ/mol)
CN[C@]12CCCC[C@]1(OC(F)(F)F)C[C@@](C)(F)C[C@@H]2O	3
CN[C@]12CCCC[C@@]1(OC(F)(F)F)C[C@](C)(F)C[C@H]2O	0
CN[C@]12CCCC[C@]1(OC(F)(F)F)C[C@](C)(F)C[C@@H]2O	7
CN[C@]12CCCC[C@]1(OC(F)(F)F)C[C@@](C)(F)C[C@H]2O	0

## C8H16N4O2 (±1 kJ/mol)

isomer	ΔH relative to the lowest isomer listed (kJ/mol)
CO[C@H](C)[C@H](CO)CNc1c[nH]nn1	0
CO[C@H](C)[C@@H](CO)CNc1c[nH]nn1	4

## C16H19NO2S (±4 kJ/mol)

isomer	ΔH relative to the lowest isomer listed (kJ/mol)
CC(C)c1csc2cc3c(cc12)CCC[C@H]([N+](=O)[O-])C3	200
O=S(=O)(c1cncc2ccccc12)C1CCCCCC1	49
O=S(=O)(NC1CCCCC1)c1cccc2ccccc12	0
C#C[C@]1(Sc2ccccc2OC)CCCC[C@H]1C(N)=O	165
COC(=O)c1ccc(NCc2ccsc2)cc1C(C)C	23

## C7H13NO4 (±0.9 kJ/mol)

isomer	ΔH relative to the lowest isomer listed (kJ/mol)
COC/C(=N/COC(C)=O)OC	14
COC/C(=N\COC(C)=O)OC	0

## C11H16O4 (±3 kJ/mol)

isomer	ΔH relative to the lowest isomer listed (kJ/mol)
CCOc1oc(C(=O)O)cc1[C@H](C)CC	91
C=C[C@H](CC(=O)O)C[C@H](C=C)C(=O)OC	113
C[C@H](Cc1ccco1)OC(=O)CCCO	103
COc1ccc(C(CO)(OC)OC)cc1	200
COc1ccc(C[C@H](O)[C@@H](O)CO)cc1	130
C=C[C@H]1C[C@@H](OC(C)=O)CC[C@@H]1C(=O)O	0
C=C[C@H](OC(C)=O)OC(=O)CC1CCC1	143
COCC[C@H](C)OC(=O)Cc1ccco1	149
C=C[C@H](OC/C=C\CC(C)=O)OC(C)=O	182
COc1ccc(COCOCCO)cc1	205
COC(=O)c1oc(OC)cc1C(C)(C)C	140
COC[C@H](O)[C@@H](O)COc1ccccc1	173

## C10H21NO3S (±1 kJ/mol)

isomer	ΔH relative to the lowest isomer listed (kJ/mol)
CO[C@]1(S(N)(=O)=O)CC[C@@H](C(C)(C)C)C1	1
CO[C@]1(S(N)(=O)=O)CC[C@H](C(C)(C)C)C1	0

## C5H5ClF3NO3 (±1 kJ/mol)

isomer	ΔH relative to the lowest isomer listed (kJ/mol)
O=C(COC(F)(F)F)O/N=C/CCl	0
O=C(COC(F)(F)F)O/N=C\CCl	1